Bond strengths (computed, gas phase, 298.15 K, ±0.5 kcal/mol)

COP(OC)OCCc1ccccc1

bond: radicals formed, bond dissociation enthalpy (kcal/mol)
- C-H: COP(OC)OCCc1[c]cccc1 + [H] (hydrogen atom), 113.1
- C-H: COP(OC)OCCc1cc[c]cc1 + [H] (hydrogen atom), 112.9
- C-H: COP(OC)OCCc1c[c]ccc1 + [H] (hydrogen atom), 112.6
- C-C: [CH2]COP(OC)OC + [c]1ccccc1 (phenyl radical), 105.7
- C-H: [CH2]OP(OC)OCCc1ccccc1 + [H] (hydrogen atom), 98.2
- C-H: COP(OC)O[CH]Cc1ccccc1 + [H] (hydrogen atom), 98.0
- O-P: CO[P]OC + [O]CCc1ccccc1, 97.5
- O-P: C[O] (methoxy radical) + CO[P]OCCc1ccccc1, 95.2
- C-H: COP(OC)OC[CH]c1ccccc1 + [H] (hydrogen atom), 90.8
- C-C: [CH2]OP(OC)OC + [CH2]c1ccccc1 (benzyl radical), 78.5
- C-O: COP([O])OC + [CH2]Cc1ccccc1, 61.6
- C-O: [CH3] (methyl radical) + COP([O])OCCc1ccccc1, 58.6

COP(OC)OCCl

- C-H: [CH2]OP(OC)OCCl + [H] (hydrogen atom), 98.6
- C-H: COP(OC)O[CH]Cl + [H] (hydrogen atom), 97.1
- O-P: C[O] (methoxy radical) + CO[P]OCCl, 95.6
- O-P: CO[P]OC + [O]CCl, 94.0
- C-Cl: [CH2]OP(OC)OC + [Cl] (chlorine atom), 83.3
- C-O: [CH3] (methyl radical) + COP([O])OCCl, 59.4
- C-O: COP([O])OC + [CH2]Cl, 57.7

COP(OC)OCN

- N-H: COP(OC)OC[NH] + [H] (hydrogen atom), 102.4
- C-H: [CH2]OP(OC)OCN + [H] (hydrogen atom), 97.3
- C-H: COP(OC)O[CH]N + [H] (hydrogen atom), 96.5
- O-P: CO[P]OC + NC[O], 94.9
- O-P: C[O] (methoxy radical) + CO[P]OCN, 93.8
- C-N: [CH2]OP(OC)OC + [NH2] (amino radical), 89.5
- C-O: COP([O])OC + [CH2]N, 56.8
- C-O: [CH3] (methyl radical) + COP([O])OCN, 55.9